Electron affinities of radicals (computed, gas phase, 298.15 K, machine-learned potential, ±0.5 kcal/mol)

| radical | anion | electron affinity (kcal/mol) |
| --- | --- | --- |
| [O]CCCC(F)F | [O-]CCCC(F)F | 52.5 |
| [O]CCC(CO)CF | [O-]CCC(CO)CF | 66.4 |
| [O]CC(CF)CCO | [O-]CC(CF)CCO | 67.5 |